Computed effects of one substituent (isolated molecules, 298.15 K, machine-learned potential, ±0.6 kcal/mol)

Addition of water to the C≡N bond with O:

| substituent | molecule | product | reaction enthalpy (kcal/mol) |
| --- | --- | --- | --- |
| chloro | N#CC(N)(CCl)Oc1ccccc1 | NC(=O)C(N)(CCl)Oc1ccccc1 | -23.1 |
| fluoro | N#CC(N)(CF)Oc1ccccc1 | NC(=O)C(N)(CF)Oc1ccccc1 | -22.9 |
| acetoxy | CC(=O)OCC(N)(C#N)Oc1ccccc1 | CC(=O)OCC(N)(Oc1ccccc1)C(N)=O | -22.9 |
| H | CC(N)(C#N)Oc1ccccc1 | CC(N)(Oc1ccccc1)C(N)=O | -22.8 |
| 2-thienyl | N#CC(N)(Cc1cccs1)Oc1ccccc1 | NC(=O)C(N)(Cc1cccs1)Oc1ccccc1 | -21.9 |
| amino | N#CC(N)(CN)Oc1ccccc1 | NCC(N)(Oc1ccccc1)C(N)=O | -20.5 |

Bond dissociation enthalpy:

| substituent | molecule | product | bond dissociation enthalpy (kcal/mol) |
| --- | --- | --- | --- |
| ethyl | CCC(N)C(=O)NCCO | CCC(N)C([NH])=O + [CH2]CO | 98.6 |
| bromo | NC(Br)C(=O)NCCO | [NH]C(=O)C(N)Br + [CH2]CO | 99.2 |
| methylthio | CSC(N)C(=O)NCCO | CSC(N)C([NH])=O + [CH2]CO | 99.3 |
| phenyl | NC(C(=O)NCCO)c1ccccc1 | [NH]C(=O)C(N)c1ccccc1 + [CH2]CO | 99.7 |
| fluoro | NC(F)C(=O)NCCO | [NH]C(=O)C(N)F + [CH2]CO | 99.7 |
| tert-butyl | CC(C)(C)C(N)C(=O)NCCO | CC(C)(C)C(N)C([NH])=O + [CH2]CO | 99.8 |
| chloro | NC(Cl)C(=O)NCCO | [NH]C(=O)C(N)Cl + [CH2]CO | 99.9 |
| hydroxymethyl | NC(CO)C(=O)NCCO | [NH]C(=O)C(N)CO + [CH2]CO | 99.9 |
| ethynyl | C#CC(N)C(=O)NCCO | C#CC(N)C([NH])=O + [CH2]CO | 99.9 |
| trifluoromethyl | NC(C(=O)NCCO)C(F)(F)F | [NH]C(=O)C(N)C(F)(F)F + [CH2]CO | 100.1 |
| H | NCC(=O)NCCO | [NH]C(=O)CN + [CH2]CO | 100.2 |
| 2-furyl | NC(C(=O)NCCO)c1ccco1 | [NH]C(=O)C(N)c1ccco1 + [CH2]CO | 100.2 |
| methoxymethyl | COCC(N)C(=O)NCCO | COCC(N)C([NH])=O + [CH2]CO | 100.2 |
| acetamido | CC(=O)NC(N)C(=O)NCCO | CC(=O)NC(N)C([NH])=O + [CH2]CO | 100.4 |
| dimethylamino | CN(C)C(N)C(=O)NCCO | CN(C)C(N)C([NH])=O + [CH2]CO | 100.4 |
| amino | NC(N)C(=O)NCCO | [NH]C(=O)C(N)N + [CH2]CO | 100.5 |
| 4-aminophenyl | Nc1ccc(C(N)C(=O)NCCO)cc1 | [NH]C(=O)C(N)c1ccc(N)cc1 + [CH2]CO | 100.7 |
| cyano | N#CC(N)C(=O)NCCO | N#CC(N)C([NH])=O + [CH2]CO | 100.7 |
| carbamoyl | NC(=O)C(N)C(=O)NCCO | [NH]C(=O)C(N)C(N)=O + [CH2]CO | 100.7 |
| isopropyl | CC(C)C(N)C(=O)NCCO | CC(C)C(N)C([NH])=O + [CH2]CO | 100.7 |
| methyl | CC(N)C(=O)NCCO | CC(N)C([NH])=O + [CH2]CO | 100.7 |
| isopropenyl | C=C(C)C(N)C(=O)NCCO | C=C(C)C(N)C([NH])=O + [CH2]CO | 101.0 |
| carboxy | NC(C(=O)O)C(=O)NCCO | [NH]C(=O)C(N)C(=O)O + [CH2]CO | 101.0 |
| mercapto | NC(S)C(=O)NCCO | [NH]C(=O)C(N)S + [CH2]CO | 101.1 |
| cyclopropyl | NC(C(=O)NCCO)C1CC1 | [NH]C(=O)C(N)C1CC1 + [CH2]CO | 101.1 |
| vinyl | C=CC(N)C(=O)NCCO | C=CC(N)C([NH])=O + [CH2]CO | 101.3 |
| methoxy | COC(N)C(=O)NCCO | COC(N)C([NH])=O + [CH2]CO | 101.3 |
| acetyl | CC(=O)C(N)C(=O)NCCO | CC(=O)C(N)C([NH])=O + [CH2]CO | 101.5 |
| benzyl | NC(Cc1ccccc1)C(=O)NCCO | [NH]C(=O)C(N)Cc1ccccc1 + [CH2]CO | 101.7 |
| methoxycarbonyl | COC(=O)C(N)C(=O)NCCO | COC(=O)C(N)C([NH])=O + [CH2]CO | 101.7 |
| nitro | NC(C(=O)NCCO)[N+](=O)[O-] | [NH]C(=O)C(N)[N+](=O)[O-] + [CH2]CO | 101.8 |
| acetoxy | CC(=O)OC(N)C(=O)NCCO | CC(=O)OC(N)C([NH])=O + [CH2]CO | 101.8 |
| methylsulfonyl | CS(=O)(=O)C(N)C(=O)NCCO | CS(=O)(=O)C(N)C([NH])=O + [CH2]CO | 102.0 |
| hydroxy | NC(O)C(=O)NCCO | [NH]C(=O)C(N)O + [CH2]CO | 102.1 |
| aminomethyl | NCC(N)C(=O)NCCO | [NH]C(=O)C(N)CN + [CH2]CO | 102.5 |
| formyl | NC(C=O)C(=O)NCCO | [NH]C(=O)C(N)C=O + [CH2]CO | 103.7 |

| substituent | molecule | product | bond dissociation enthalpy (kcal/mol) |
| --- | --- | --- | --- |
| chloro | CC(=O)CC(=O)C(=O)CCl | [CH2]C(C)=O + O=[C]C(=O)CCl | 76.7 |
| nitro | CC(=O)CC(=O)C(=O)C[N+](=O)[O-] | [CH2]C(C)=O + O=[C]C(=O)C[N+](=O)[O-] | 77.5 |
| phenoxy | CC(=O)CC(=O)C(=O)COc1ccccc1 | [CH2]C(C)=O + O=[C]C(=O)COc1ccccc1 | 77.6 |
| 2-oxopropyl | CC(=O)CCC(=O)C(=O)CC(C)=O | CC(=O)CCC(=O)[C]=O + [CH2]C(C)=O | 77.7 |
| amino | CC(=O)CC(=O)C(=O)CN | [CH2]C(C)=O + NCC(=O)[C]=O | 78.0 |
| H | CC(=O)CC(=O)C(C)=O | [CH2]C(C)=O + CC(=O)[C]=O | 78.2 |
| chloromethyl | CC(=O)CC(=O)C(=O)CCCl | [CH2]C(C)=O + O=[C]C(=O)CCCl | 78.8 |
| 4-cyanophenyl | CC(=O)CC(=O)C(=O)Cc1ccc(C#N)cc1 | [CH2]C(C)=O + N#Cc1ccc(CC(=O)[C]=O)cc1 | 78.9 |
| 2-hydroxyethyl | CC(=O)CC(=O)C(=O)CCCO | [CH2]C(C)=O + O=[C]C(=O)CCCO | 78.9 |